## Conformers, computed (gas phase, atoms numbered as in the SMILES, hydrogens last, ±0.4 kJ/mol)

### CCCCCC[N+](=O)[O-]

conformer: shape, ΔE (kJ/mol)
- 1: C1-C2-C3-C4 180°; C2-C3-C4-C5 180°; C3-C4-C5-C6 -180°; C4-C5-C6-N7 -61°; C5-C6-N7-O8 120°, 0.0
- 2: C1-C2-C3-C4 180°; C2-C3-C4-C5 176°; C3-C4-C5-C6 61°; C4-C5-C6-N7 57°; C5-C6-N7-O8 68°, 0.6
- 3: C1-C2-C3-C4 180°; C2-C3-C4-C5 180°; C3-C4-C5-C6 180°; C4-C5-C6-N7 -180°; C5-C6-N7-O8 88°, 1.9
- 4: C1-C2-C3-C4 176°; C2-C3-C4-C5 66°; C3-C4-C5-C6 177°; C4-C5-C6-N7 61°; C5-C6-N7-O8 60°, 2.4
- 5: C1-C2-C3-C4 175°; C2-C3-C4-C5 58°; C3-C4-C5-C6 57°; C4-C5-C6-N7 58°; C5-C6-N7-O8 66°, 2.6

### Nc1ccc([C@@H]2C[C@@H]2C=O)cc1

- 1: H13-N1-C2-C3 26°; C4-C5-C6-C7 -40°; C7-C8-C9-O10 148°, 0.0
- 2: H13-N1-C2-C3 -26°; C4-C5-C6-C7 -39°; C7-C8-C9-O10 148°, 0.3

### NC(=O)N1C[C@@H]2CC[C@@]23C[C@H](CCO)C[C@H]3C1

- 1: H18-N1-C2-O3 146°; N1-C2-N4-C5 -24°; C10-C11-C12-C13 -180°; C11-C12-C13-O14 -60°; C12-C13-O14-H34 179°, 0.0
- 2: H18-N1-C2-O3 -15°; N1-C2-N4-C5 171°; C10-C11-C12-C13 62°; C11-C12-C13-O14 60°; C12-C13-O14-H34 179°, 0.3
- 3: H18-N1-C2-O3 -12°; N1-C2-N4-C5 -9°; C10-C11-C12-C13 65°; C11-C12-C13-O14 -177°; C12-C13-O14-H34 -60°, 4.9
- 4: H18-N1-C2-O3 -14°; N1-C2-N4-C5 20°; C10-C11-C12-C13 -179°; C11-C12-C13-O14 -62°; C12-C13-O14-H34 70°, 6.1
- 5: H18-N1-C2-O3 13°; N1-C2-N4-C5 -176°; C10-C11-C12-C13 -180°; C11-C12-C13-O14 -63°; C12-C13-O14-H34 67°, 7.1

### NC(=O)N1C[C@@H]2CC[C@]23C[C@@H](CCO)C[C@H]3C1

- 1: H18-N1-C2-O3 -148°; N1-C2-N4-C5 4°; C10-C11-C12-C13 -177°; C11-C12-C13-O14 62°; C12-C13-O14-H34 -180°, 0.0
- 2: H18-N1-C2-O3 -14°; N1-C2-N4-C5 4°; C10-C11-C12-C13 -178°; C11-C12-C13-O14 64°; C12-C13-O14-H34 -70°, 2.0
- 3: H18-N1-C2-O3 -145°; N1-C2-N4-C5 -174°; C10-C11-C12-C13 -178°; C11-C12-C13-O14 62°; C12-C13-O14-H34 -180°, 2.2
- 4: H18-N1-C2-O3 -14°; N1-C2-N4-C5 5°; C10-C11-C12-C13 -174°; C11-C12-C13-O14 177°; C12-C13-O14-H34 64°, 2.6
- 5: H18-N1-C2-O3 -145°; N1-C2-N4-C5 -175°; C10-C11-C12-C13 -176°; C11-C12-C13-O14 -179°; C12-C13-O14-H34 179°, 3.7

### NC(=O)N1C[C@H]2CC[C@@]23C[C@@H](CCO)C[C@H]3C1

- 1: H18-N1-C2-O3 -12°; N1-C2-N4-C5 16°; C10-C11-C12-C13 81°; C11-C12-C13-O14 -61°; C12-C13-O14-H34 110°; hydrogen bond O14-H···O3 1.94 Å, 0.0
- 2: H18-N1-C2-O3 -15°; N1-C2-N4-C5 11°; C10-C11-C12-C13 53°; C11-C12-C13-O14 175°; C12-C13-O14-H34 -176°, 11.7
- 3: H18-N1-C2-O3 156°; N1-C2-N4-C5 -3°; C10-C11-C12-C13 179°; C11-C12-C13-O14 175°; C12-C13-O14-H34 175°, 12.2
- 4: H18-N1-C2-O3 144°; N1-C2-N4-C5 -179°; C10-C11-C12-C13 177°; C11-C12-C13-O14 62°; C12-C13-O14-H34 -64°, 15.7
- 5: H18-N1-C2-O3 14°; N1-C2-N4-C5 -179°; C10-C11-C12-C13 180°; C11-C12-C13-O14 176°; C12-C13-O14-H34 59°, 15.8

### CC(=O)O[C@@H](C)COC(F)(F)F

- 1: C1-C2-O4-C5 -180°; C2-O4-C5-C6 159°; O4-C5-C7-O8 -65°; C5-C7-O8-C9 176°; C7-O8-C9-F10 -61°, 0.0
- 2: C1-C2-O4-C5 178°; C2-O4-C5-C6 85°; O4-C5-C7-O8 68°; C5-C7-O8-C9 -177°; C7-O8-C9-F10 61°, 0.2
- 3: C1-C2-O4-C5 -179°; C2-O4-C5-C6 83°; O4-C5-C7-O8 -68°; C5-C7-O8-C9 178°; C7-O8-C9-F10 60°, 1.6
- 4: C1-C2-O4-C5 -178°; C2-O4-C5-C6 155°; O4-C5-C7-O8 180°; C5-C7-O8-C9 179°; C7-O8-C9-F10 60°, 1.8
- 5: C1-C2-O4-C5 -180°; C2-O4-C5-C6 83°; O4-C5-C7-O8 177°; C5-C7-O8-C9 179°; C7-O8-C9-F10 179°, 2.2